# Enthalpies of isomers (computed, isolated molecules, 298.15 K, ±0.2 kcal/mol)

## C11H10O4

| isomer | relative enthalpy (kcal/mol) |
| --- | --- |
| O=C(O)/C=C\C(=O)OCc1ccccc1 | 2.5 |
| O=C(O)/C=C/C(=O)OCc1ccccc1 | 0.0 |

## C5H6N2O2

| isomer | relative enthalpy (kcal/mol) |
| --- | --- |
| C#CC/C=N\C[N+](=O)[O-] | 2.8 |
| C#CC/C=N/C[N+](=O)[O-] | 0.0 |